Relaxed molecules: calculated positions (pm); atoms in the order of the SMILES, hydrogens last

C=CCC(=N)OCCF

Bonds of each atom but hydrogen, with their lengths:
C1: C2 133.3, H10 108.1, H11 108.2
C2: C1 133.3, C3 149.5, H12 108.4
C3: C2 149.5, C4 150.8, H13 109.2, H14 109.1
C4: C3 150.8, N5 126.9, O6 134.7
N5: C4 126.9, H15 101.4
O6: C4 134.7, C7 142.8
C7: O6 142.8, C8 150.3, H16 108.6, H17 109.0
C8: C7 150.3, F9 138.7, H18 108.7, H19 109.0
F9: C8 138.7

atom  x (pm)  y (pm)  z (pm)
C1    -266.4  219.7   67.1
C2    -152.3  194.5   3.0
C3    -122.5  65.4    -66.2
C4    -16.1   -15.7   3.4
N5    26.7    -3.5    122.2
O6    30.3    -111.5  -79.2
C7    127.3   -200.8  -24.4
C8    265.5   -141.7  -24.7
F9    310.3   -126.7  -155.1
H10   -283.7  314.5   116.0
H11   -345.6  146.1   71.3
H12   -74.5   269.9   0.7
H13   -212.4  3.8     -72.7
H14   -88.7   82.7    -168.5
H15   -22.5   72.3    168.3
H16   124.4   -288.4  -88.5
H17   99.6    -227.3  77.6
H18   266.6   -44.1   23.1
H19   334.1   -208.9  26.9

C=C[C@@H](O/C=C\C(F)(F)F)OC(C)=O

Bonds of each atom but hydrogen, with their lengths:
C1: C2 132.8, H15 108.0, H16 108.1
C2: C1 132.8, C3 149.4, H17 108.2
C3: C2 149.4, O4 140.3, O11 142.4, H18 109.0
O4: C3 140.3, C5 135.3
C5: O4 135.3, C6 133.1, H19 108.1
C6: C5 133.1, C7 148.8, H20 107.6
C7: C6 148.8, F8 134.3, F9 134.0, F10 133.9
F8: C7 134.3
F9: C7 134.0
F10: C7 133.9
O11: C3 142.4, C12 135.6
C12: O11 135.6, C13 149.6, O14 120.2
C13: C12 149.6, H21 108.3, H22 108.9, H23 108.7
O14: C12 120.2

atom  x (pm)  y (pm)  z (pm)
C1    -110.9  -258.7  88.4
C2    -173.7  -152.8  38.7
C3    -108.8  -19.6   19.5
O4    29.7    -29.3   39.7
C5    87.8    64.7    117.7
C6    214.8   53.7    156.1
C7    301.4   -61.4   118.6
F8    249.1   -179.7  154.9
F9    420.8   -51.5   178.7
F10   324.4   -68.9   -13.1
O11   -134.2  18.9    -115.2
C12   -118.8  150.9   -142.3
C13   -141.0  178.1   -287.7
O14   -90.7   232.5   -58.6
H15   -6.6    -254.3  116.2
H16   -163.2  -352.4  101.2
H17   -277.9  -156.9  10.0
H18   -150.4  56.5    85.6
H19   26.4    149.4   145.0
H20   259.2   130.9   216.5
H21   -138.5  284.9   -305.4
H22   -62.7   129.0   -345.3
H23   -236.3  136.2   -319.1

C[Si](C)(C)/C=C(\S)C1CC1

Bonds of each atom but hydrogen, with their lengths:
C1: Si2 186.8, H11 109.0, H12 109.0, H13 109.1
Si2: C1 186.8, C3 186.8, C4 186.8, C5 186.9
C3: Si2 186.8, H14 109.2, H15 109.2, H16 109.0
C4: Si2 186.8, H17 109.1, H18 108.9, H19 109.2
C5: Si2 186.9, C6 134.3, H20 108.8
C6: C5 134.3, S7 177.3, C8 148.7
S7: C6 177.3, H21 133.8
C8: C6 148.7, C9 150.9, C10 149.6, H22 108.2
C9: C8 150.9, C10 150.4, H23 108.0, H24 107.9
C10: C8 149.6, C9 150.4, H25 107.9, H26 107.9

atom  x (pm)  y (pm)  z (pm)
C1    6.2     -221.7  140.8
Si2   28.7    -37.5   162.3
C3    -86.6   24.9    295.4
C4    204.9   0.1     211.6
C5    -20.2   50.7    4.9
C6    37.9    45.7    -116.1
S7    191.4   -40.1   -138.8
C8    -14.1   111.8   -238.7
C9    -94.0   29.5    -336.8
C10   -160.5  137.5   -256.0
H11   67.3    -258.9  58.5
H12   -97.9   -245.7  119.2
H13   35.0    -275.1  231.5
H14   -190.8  4.0     270.4
H15   -76.5   132.8   309.0
H16   -65.3   -22.8   391.1
H17   221.8   107.7   218.4
H18   276.8   -40.7   140.7
H19   226.2   -43.4   309.5
H20   -109.0  113.4   9.4
H21   174.6   -63.8   -269.4
H22   53.7    183.7   -282.8
H23   -115.1  -72.6   -308.8
H24   -78.1   46.4    -442.2
H25   -189.8  228.3   -306.3
H26   -226.5  105.8   -176.7

C=CC[C@@](N)(C#N)CC#N

Bonds of each atom but hydrogen, with their lengths:
C1: C2 133.2, H11 108.3, H12 108.0
C2: C1 133.2, C3 149.7, H13 108.4
C3: C2 149.7, C4 153.7, H14 109.2, H15 109.1
C4: C3 153.7, N5 145.0, C6 148.6, C8 153.8
N5: C4 145.0, H16 101.3, H17 101.2
C6: C4 148.6, N7 115.7
N7: C6 115.7
C8: C4 153.8, C9 146.2, H18 108.8, H19 108.9
C9: C8 146.2, N10 115.6
N10: C9 115.6

atom  x (pm)  y (pm)  z (pm)
C1    191.4   -223.6  -20.1
C2    64.1    -186.1  -31.5
C3    -2.7    -90.7   62.6
C4    -37.0   43.5    -4.1
N5    86.0    109.1   -43.9
C6    -128.7  17.7    -118.1
N7    -198.5  -4.2    -207.7
C8    -109.4  132.6   98.3
C9    -135.0  266.3   45.1
N10   -151.3  371.4   -0.2
H11   253.7   -187.1  60.6
H12   236.1   -292.3  -90.5
H13   3.9     -223.9  -113.3
H14   -94.9   -134.5  101.3
H15   63.2    -68.4   146.6
H16   67.0    193.9   -95.9
H17   140.7   47.6    -102.8
H18   -45.2   141.7   185.7
H19   -203.8  87.2    128.0